Calculated positions (Å), relaxed positions (Å), forces (kcal/mol/Å, ±0.2) and work on the way back, half of force times distance (kcal/mol), a distorted molecule. Atoms in the order of the SMILES, hydrogens last

## N#CC/C=N/C(=O)C[N+](=O)[O-]

atom x y z x0 y0 z0 Fx Fy Fz work
N1 0.976 -3.340 -2.837 0.963 -3.363 -2.828 1.3 31.6 59.8 -0.1
C2 0.983 -2.774 -1.798 0.970 -2.778 -1.832 -1.8 -34.9 -67.0 1.2
C3 0.938 -2.032 -0.544 0.956 -2.020 -0.581 57.2 30.6 -34.8 1.3
C4 0.166 -0.783 -0.714 0.158 -0.754 -0.715 -16.2 51.1 14.1 0.8
N5 0.606 0.342 -0.245 0.624 0.337 -0.271 -3.2 -44.8 -22.3 0.4
C6 -0.172 1.484 -0.430 -0.146 1.500 -0.417 13.1 0.5 13.5 0.3
O7 -0.369 2.042 -1.468 -0.385 2.025 -1.472 -5.2 1.4 -14.6 0.1
C8 -0.505 2.123 0.883 -0.528 2.154 0.899 -34.9 36.5 12.3 1.1
N9 -0.949 1.146 1.894 -0.950 1.134 1.899 -14.5 -40.8 -4.4 0.2
O10 -0.465 1.180 3.014 -0.463 1.185 3.013 -7.8 1.4 -10.2 0.0
O11 -1.789 0.301 1.483 -1.777 0.318 1.515 26.0 29.9 17.0 0.7
H12 1.992 -1.762 -0.254 1.971 -1.779 -0.275 -25.0 -7.9 -2.1 0.4
H13 0.508 -2.641 0.165 0.501 -2.643 0.192 -22.2 -30.2 42.4 0.7
H14 -0.843 -0.807 -1.164 -0.826 -0.823 -1.179 12.8 -6.4 1.0 0.2
H15 -1.391 2.802 0.762 -1.377 2.809 0.733 21.1 -12.7 -2.0 0.1
H16 0.326 2.695 1.298 0.312 2.698 1.320 -0.7 -5.3 -2.7 0.0

Sum of the work: 7.2 kcal/mol. Energy above the relaxed shape: 7.2 kcal/mol